Computed bond dissociation enthalpy by substituent (isolated molecules, 298.15 K, from a machine-learned potential, ±0.6 kcal/mol):

| substituent | molecule | product | bond dissociation enthalpy (kcal/mol) |
| --- | --- | --- | --- |
| vinyl | C=CC(N)C(=O)NCOC(F)(F)F | C=C[C](N)C(=O)NCOC(F)(F)F + [H] | 75.0 |
| formyl | NC(C=O)C(=O)NCOC(F)(F)F | N[C](C=O)C(=O)NCOC(F)(F)F + [H] | 76.6 |
| carbamoyl | NC(=O)C(N)C(=O)NCOC(F)(F)F | N[C](C(N)=O)C(=O)NCOC(F)(F)F + [H] | 80.0 |
| trimethylsilyl | C[Si](C)(C)C(N)C(=O)NCOC(F)(F)F | C[Si](C)(C)[C](N)C(=O)NCOC(F)(F)F + [H] | 83.2 |
| cyanomethyl | N#CCC(N)C(=O)NCOC(F)(F)F | N#CC[C](N)C(=O)NCOC(F)(F)F + [H] | 86.8 |
| H | NCC(=O)NCOC(F)(F)F | N[CH]C(=O)NCOC(F)(F)F + [H] | 86.9 |